**Acidities (calculated, gas phase, 298.15 K, machine-learned potential, ±2 kJ/mol)**

O=[N+]([O-])CCc1cccc(Cl)c1:

ion formed: atom; deprotonation enthalpy (kJ/mol)
O=[N+]([O-])[CH-]Cc1cccc(Cl)c1: C; 1456.8

O=[N+]([O-])c1cc(Br)c(O)o1:

O=[N+]([O-])c1cc(Br)c([O-])o1: O; 1283.4

CC(C)C(N)(C#N)CC#N:

CC(C)C(N)(C#N)[CH-]C#N: C; 1491.8
CC(C)C([NH-])(C#N)CC#N: N; 1522.4